**Conformers of O=[N+]([O-])[C@H]1CC[C@H](C2CC2)C[C@H]1Cl (calculated, gas phase, atoms numbered as in the SMILES, hydrogens last, ±0.4 kJ/mol)**

conformer,shape,energy above the lowest (kJ/mol)
1,O1-N2-C4-C5 175°; C6-C7-C8-C9 83°; N2 on C4 equatorial; C8 on C7 equatorial; Cl13 on C12 axial,0.00
2,O1-N2-C4-C5 177°; C6-C7-C8-C9 -48°; N2 on C4 equatorial; C8 on C7 equatorial; Cl13 on C12 axial,7.78
3,O1-N2-C4-C5 122°; C6-C7-C8-C9 85°,30.31
4,O1-N2-C4-C5 -59°; C6-C7-C8-C9 81°,31.30